Computed vibrations of CC(C)(C)[C@H]1CC[C@H](N)C1, C9H19N (isolated molecules, harmonic)

Vibrational wavenumbers, cm⁻¹: 41, 95, 161, 213, 226, 253, 269, 277, 295, 322, 358, 382, 390, 415, 454, 498, 626, 672, 760, 823, 857, 870, 894, 936, 947, 949, 958, 972, 989, 1015, 1032, 1046, 1050, 1080, 1113, 1154, 1187, 1228, 1236, 1253, 1263, 1293, 1315, 1330, 1338, 1353, 1375, 1390, 1399, 1400, 1403, 1428, 1480, 1485, 1490, 1491, 1496, 1506, 1514, 1518, 1524, 1656, 2992, 3022, 3024, 3031, 3039, 3042, 3048, 3072, 3087, 3091, 3094, 3097, 3101, 3105, 3107, 3111, 3118, 3496, 3582
Zero-point energy: 712 kJ/mol
Entropy at 298.15 K (vibrations below 60 cm^-1 counted as 60): 424.2 J/(mol K)
Rotational constants (GHz): 2.345, 0.858, 0.801